Vibrations, computed (isolated molecules, harmonic)

CC(C)C1=NNCC1, C6H12N2:

Harmonic vibrations (cm^-1): 56, 145, 202, 228, 233, 276, 329, 424, 451, 522, 643, 663, 792, 862, 896, 929, 934, 969, 978, 1034, 1057, 1068, 1113, 1137, 1171, 1193, 1218, 1276, 1322, 1339, 1355, 1398, 1407, 1423, 1444, 1482, 1492, 1495, 1509, 1516, 1519, 1668, 3001, 3006, 3033, 3036, 3045, 3111, 3112, 3115, 3122, 3123, 3132, 3566
Zero-point energy: 112.3 kcal/mol
Entropy at 298.15 K (vibrations below 60 cm^-1 counted as 60): 371.9 J/(mol K)
Rotational constants (GHz): 4.050, 1.449, 1.180

CO/C(CP(C)C)=N\Cc1ccco1, C10H16NO2P:

Harmonic vibrations (cm^-1): 18, 38, 40, 65, 102, 110, 122, 178, 196, 198, 211, 221, 230, 233, 276, 283, 352, 372, 515, 582, 611, 628, 641, 695, 731, 738, 754, 756, 803, 822, 828, 849, 875, 898, 905, 944, 961, 969, 993, 1018, 1063, 1103, 1129, 1146, 1168, 1182, 1211, 1217, 1234, 1243, 1249, 1315, 1320, 1334, 1376, 1435, 1458, 1463, 1469, 1476, 1478, 1479, 1485, 1513, 1519, 1555, 1651, 1727, 3011, 3024, 3028, 3038, 3043, 3062, 3113, 3116, 3118, 3122, 3125, 3134, 3159, 3259, 3281, 3293
Zero-point energy: 155.4 kcal/mol
Entropy at 298.15 K (vibrations below 60 cm^-1 counted as 60): 535.6 J/(mol K)
Rotational constants (GHz): 1.123, 0.279, 0.235

CS[C@@H]1[C@@H](N)[C@@H](F)S[C@@]1(C#N)NC(F)(F)F, C7H9F4N3S2:

Harmonic vibrations (cm^-1): 31, 43, 78, 87, 104, 113, 125, 157, 163, 192, 219, 239, 257, 269, 279, 321, 355, 367, 398, 448, 460, 472, 502, 550, 576, 632, 656, 696, 719, 724, 760, 786, 827, 877, 904, 915, 959, 982, 995, 1023, 1103, 1107, 1139, 1160, 1180, 1213, 1253, 1258, 1268, 1306, 1333, 1354, 1368, 1378, 1425, 1476, 1497, 1513, 1663, 2275, 3050, 3058, 3063, 3131, 3143, 3183, 3499, 3507, 3590
Zero-point energy: 108.3 kcal/mol
Entropy at 298.15 K (vibrations below 60 cm^-1 counted as 60): 543.8 J/(mol K)
Rotational constants (GHz): 0.603, 0.355, 0.283

CS[C@@H]1[C@@H](N)[C@H](F)S[C@]1(C#N)NC(F)(F)F, C7H9F4N3S2:

Harmonic vibrations (cm^-1): 33, 39, 54, 78, 92, 114, 125, 152, 159, 186, 194, 233, 254, 280, 302, 330, 354, 384, 411, 446, 459, 492, 502, 540, 555, 575, 620, 690, 717, 731, 754, 788, 821, 906, 928, 981, 986, 997, 1016, 1047, 1062, 1102, 1137, 1163, 1193, 1222, 1227, 1252, 1276, 1295, 1325, 1342, 1366, 1404, 1406, 1478, 1495, 1499, 1657, 2281, 3021, 3057, 3081, 3110, 3152, 3166, 3490, 3526, 3574
Zero-point energy: 108.2 kcal/mol
Entropy at 298.15 K (vibrations below 60 cm^-1 counted as 60): 548.5 J/(mol K)
Rotational constants (GHz): 0.511, 0.403, 0.304